## Calculated proton affinity by substituent (isolated molecules, 298.15 K, ±0.5 kcal/mol)

substituent: molecule, product, proton affinity (kcal/mol)
nitro: C=Cc1ccc([N+](=O)[O-])nn1, C=Cc1ccc([N+](=O)[O-])n[nH+]1, 210.1
cyano: C=Cc1ccc(C#N)nn1, C=Cc1ccc(C#N)n[nH+]1, 211.4
trifluoromethyl: C=Cc1ccc(C(F)(F)F)nn1, C=Cc1ccc(C(F)(F)F)n[nH+]1, 214.6
methylsulfonyl: C=Cc1ccc(S(C)(=O)=O)nn1, C=Cc1ccc(S(C)(=O)=O)n[nH+]1, 214.8
carboxy: C=Cc1ccc(C(=O)O)nn1, C=Cc1ccc(C(=O)O)n[nH+]1, 215.9
fluoro: C=Cc1ccc(F)nn1, C=Cc1ccc(F)n[nH+]1, 217.1
formyl: C=Cc1ccc(C=O)nn1, C=Cc1ccc(C=O)n[nH+]1, 217.3
chloro: C=Cc1ccc(Cl)nn1, C=Cc1ccc(Cl)n[nH+]1, 218.7
carbamoyl: C=Cc1ccc(C(N)=O)nn1, C=Cc1ccc(C(N)=O)n[nH+]1, 219.0
bromo: C=Cc1ccc(Br)nn1, C=Cc1ccc(Br)n[nH+]1, 219.3
acetyl: C=Cc1ccc(C(C)=O)nn1, C=Cc1ccc(C(C)=O)n[nH+]1, 220.1
methoxycarbonyl: C=Cc1ccc(C(=O)OC)nn1, C=Cc1ccc(C(=O)OC)n[nH+]1, 222.0
ethynyl: C#Cc1ccc(C=C)nn1, C#Cc1ccc(C=C)[nH+]n1, 222.8
hydroxy: C=Cc1ccc(O)nn1, C=Cc1ccc(O)n[nH+]1, 222.9
H: C=Cc1cccnn1, C=Cc1cccn[nH+]1, 223.3
mercapto: C=Cc1ccc(S)nn1, C=Cc1ccc(S)n[nH+]1, 223.4
acetoxy: C=Cc1ccc(OC(C)=O)nn1, C=Cc1ccc(OC(C)=O)n[nH+]1, 224.2
hydroxymethyl: C=Cc1ccc(CO)nn1, C=Cc1ccc(CO)n[nH+]1, 225.3
acetamido: C=Cc1ccc(NC(C)=O)nn1, C=Cc1ccc(NC(C)=O)n[nH+]1, 226.4
vinyl: C=Cc1ccc(C=C)nn1, C=Cc1ccc(C=C)[nH+]n1, 226.6
methoxy: C=Cc1ccc(OC)nn1, C=Cc1ccc(OC)n[nH+]1, 227.0
methylthio: C=Cc1ccc(SC)nn1, C=Cc1ccc(SC)n[nH+]1, 227.0
methyl: C=Cc1ccc(C)nn1, C=Cc1ccc(C)n[nH+]1, 227.1
ethyl: C=Cc1ccc(CC)nn1, C=Cc1ccc(CC)n[nH+]1, 227.9
phenyl: C=Cc1ccc(-c2ccccc2)nn1, C=Cc1ccc(-c2ccccc2)n[nH+]1, 228.5
tert-butyl: C=Cc1ccc(C(C)(C)C)nn1, C=Cc1ccc(C(C)(C)C)n[nH+]1, 228.6
cyclopropyl: C=Cc1ccc(C2CC2)nn1, C=Cc1ccc(C2CC2)n[nH+]1, 228.7
isopropyl: C=Cc1ccc(C(C)C)nn1, C=Cc1ccc(C(C)C)n[nH+]1, 228.7
aminomethyl: C=Cc1ccc(CN)nn1, C=Cc1ccc(CN)n[nH+]1, 228.8
benzyl: C=Cc1ccc(Cc2ccccc2)nn1, C=Cc1ccc(Cc2ccccc2)n[nH+]1, 228.9
amino: C=Cc1ccc(N)nn1, C=Cc1ccc(N)n[nH+]1, 230.5
dimethylamino: C=Cc1ccc(N(C)C)nn1, C=Cc1ccc(N(C)C)n[nH+]1, 235.2